**Conformers (calculated, isolated molecules, atoms numbered as in the SMILES, hydrogens last, ±0.4 kJ/mol)**

COO/C=C\CC(C)(C)C:

conformer: shape | ΔE (kJ/mol)
1: C1-O2-O3-C4 138°; O2-O3-C4-C5 147°; C4-C5-C6-C7 99°; C5-C6-C7-C8 -63° | 0.0
2: C1-O2-O3-C4 95°; O2-O3-C4-C5 -148°; C4-C5-C6-C7 119°; C5-C6-C7-C8 59° | 0.3
3: C1-O2-O3-C4 -177°; O2-O3-C4-C5 -150°; C4-C5-C6-C7 101°; C5-C6-C7-C8 175° | 2.1

ClC=C=CCC1CC1:

1: C3-C4-C5-C6 121°; C4-C5-C6-C7 152° | 0.0
2: C3-C4-C5-C6 113°; C4-C5-C6-C7 -80° | 0.5
3: C3-C4-C5-C6 117°; C4-C5-C6-C7 -82° | 1.0
4: C3-C4-C5-C6 103°; C4-C5-C6-C7 26° | 3.3

O=P(O)(O)O/C=C/S:

1: O1-P2-O3-H9 -24°; O1-P2-O4-H10 -35°; O1-P2-O5-C6 -39°; P2-O5-C6-C7 -151°; C6-C7-S8-H13 0° | 0.0
2: O1-P2-O3-H9 -18°; O1-P2-O4-H10 -21°; O1-P2-O5-C6 -59°; P2-O5-C6-C7 49°; C6-C7-S8-H13 1° | 1.5
3: O1-P2-O3-H9 27°; O1-P2-O4-H10 43°; O1-P2-O5-C6 -175°; P2-O5-C6-C7 -167°; C6-C7-S8-H13 126° | 2.3
4: O1-P2-O3-H9 40°; O1-P2-O4-H10 -179°; O1-P2-O5-C6 35°; P2-O5-C6-C7 158°; C6-C7-S8-H13 1° | 4.5
5: O1-P2-O3-H9 27°; O1-P2-O4-H10 40°; O1-P2-O5-C6 -178°; P2-O5-C6-C7 172°; C6-C7-S8-H13 1° | 6.0

O=P(O)(O)O/C=C\S:

1: O1-P2-O3-H9 34°; O1-P2-O4-H10 24°; O1-P2-O5-C6 41°; P2-O5-C6-C7 155°; C6-C7-S8-H13 -1° | 0.0
2: O1-P2-O3-H9 -175°; O1-P2-O4-H10 32°; O1-P2-O5-C6 38°; P2-O5-C6-C7 160°; C6-C7-S8-H13 5° | 4.8
3: O1-P2-O3-H9 -11°; O1-P2-O4-H10 -44°; O1-P2-O5-C6 99°; P2-O5-C6-C7 -44°; C6-C7-S8-H13 -20° | 5.0
4: O1-P2-O3-H9 -179°; O1-P2-O4-H10 17°; O1-P2-O5-C6 45°; P2-O5-C6-C7 153°; C6-C7-S8-H13 -177° | 8.2
5: O1-P2-O3-H9 166°; O1-P2-O4-H10 61°; O1-P2-O5-C6 -28°; P2-O5-C6-C7 -43°; C6-C7-S8-H13 72° | 8.6

CCN(O)[C@@H]1SCC[C@H]1Cl:

1: C1-C2-N3-O4 65°; C2-N3-O4-H16 69°; C2-N3-C5-S6 -67° | 0.0
2: C1-C2-N3-O4 172°; C2-N3-O4-H16 68°; C2-N3-C5-S6 -65° | 2.5
3: C1-C2-N3-O4 67°; C2-N3-O4-H16 70°; C2-N3-C5-S6 -67° | 3.2
4: C1-C2-N3-O4 -71°; C2-N3-O4-H16 144°; C2-N3-C5-S6 -170° | 9.5
5: C1-C2-N3-O4 71°; C2-N3-O4-H16 -114°; C2-N3-C5-S6 -58° | 9.6

C[Si](C)(C)OB(O)[C@@H]1C[C@@H](CO)CN1C(=O)NC1(C#N)CC1:

1: C1-Si2-O5-B6 93°; Si2-O5-B6-O7 -29°; O5-B6-O7-H32 175°; O5-B6-C8-C9 57°; C9-C10-C11-O12 176° | 0.0
2: C1-Si2-O5-B6 178°; Si2-O5-B6-O7 1°; O5-B6-O7-H32 180°; O5-B6-C8-C9 -10°; C9-C10-C11-O12 60°; hydrogen bond O7-H···O16 1.79 Å | 2.7
3: C1-Si2-O5-B6 -88°; Si2-O5-B6-O7 -94°; O5-B6-O7-H32 6°; O5-B6-C8-C9 64°; C9-C10-C11-O12 177° | 7.5
4: C1-Si2-O5-B6 175°; Si2-O5-B6-O7 4°; O5-B6-O7-H32 180°; O5-B6-C8-C9 102°; C9-C10-C11-O12 -177° | 14.6